## Reaction enthalpies from bond strengths, computed (gas phase, 298.15 K, bond dissociation enthalpies in kcal/mol, ±0.5 kcal/mol)

O=C(C=CO)C[N+](=O)[O-] + hydrogen chloride (Cl) → O=C(Cl)C[N+](=O)[O-] + vinyl alcohol (C=CO); broken C-C in O=C(C=CO)C[N+](=O)[O-] 109.2, Cl-H in hydrogen chloride (Cl) 103.0; formed C-Cl in O=C(Cl)C[N+](=O)[O-] 82.3, C-H in vinyl alcohol (C=CO) 113.1; ΔH 212.2 - 195.4 = 16.8 kcal/mol